Calculated tautomers (gas phase, 298.15 K, ±0.016 eV):

tautomer A: tautomer B; ΔH (A to B) (eV); ΔG (A to B) (eV); B at equilibrium (%)
O=[N+]([O-])C(Cl)CCl: [O-][N+](O)=C(Cl)CCl; 0.554; 0.547; <1
O=C(O)C1CCSC1: OC(O)=C1CCSC1; 1.109; 1.070; <1
CN(C)CCC[N+](=O)[O-]: CN(C)CCC=[N+]([O-])O; 0.521; 0.505; <1
C=CCOC(=O)CN: C=CCOC(O)=CN; 1.127; 1.128; <1
C=CCOC(=O)CN: C=CCOC(O)C=N; 0.935; 0.977; <1
CC(=O)NC=C[N+](=O)[O-]: C=C(O)N=CC[N+](=O)[O-]; 1.226; 1.227; <1
CC(=O)NC=C[N+](=O)[O-]: CC(O)=NC=C=[N+]([O-])O; 2.426; 2.397; <1
CC(=O)NC=C[N+](=O)[O-]: C=C(O)NC=C[N+](=O)[O-]; 0.945; 0.971; <1
CC(=O)NC=C[N+](=O)[O-]: C=C(O)NC=C=[N+]([O-])O; 2.891; 2.853; <1
CC(=O)CC(=O)OO: CC(O)=CC(=O)OO; -0.133; -0.082; 96
CC(=O)CC(=O)OO: C=C(O)CC(=O)OO; 0.420; 0.459; <1
CC(=O)CC(=O)OO: C=C(O)C=C(O)OO; 1.409; 1.424; <1
C#CCC(=O)CO: C#CC=C(O)CO; 0.237; 0.244; <1
C#CCC(=O)CO: C#CCC(O)=CO; 0.381; 0.390; <1
C#CCC(=O)CO: C#CCC(O)C=O; 0.112; 0.124; <1
CC(=O)NC1CCO1: C=C(O)NC1CCO1; 0.988; 1.033; <1
CC(=O)NC1CCO1: CC(O)=NC1CCO1; 0.366; 0.409; <1